Calculated binding of pairs of molecules (isolated molecules, best geometry found, against the relaxed molecules far apart, ±0.4 kJ/mol)

pair: binding energy (kJ/mol)
acetone, CC(C)=O with butane, CCCC: 12
CO/C=C/[SiH3] with acetaldehyde, CC=O: 17
C=C=CCS with methanethiol, CS: 19